**Conformers, calculated (isolated molecules, atoms numbered as in the SMILES, hydrogens last, ±0.004 eV)**

C1NC[C@H]2OC[C@]23NC[C@H]13

conformer: shape; energy above the lowest (eV)
- 1: differs in other angles; 0.000
- 2: differs in other angles; 0.031
- 3: differs in other angles; 0.044
- 4: differs in other angles; 0.091

C1NC[C@H]2OC[C@]23NC[C@@H]13

- 1: differs in other angles; 0.000
- 2: differs in other angles; 0.065
- 3: differs in other angles; 0.222
- 4: differs in other angles; 0.346

C1NC[C@H]2OC[C@@]23NC[C@@H]13

- 1: differs in other angles; 0.000
- 2: differs in other angles; 0.124
- 3: differs in other angles; 0.165